Geometry (computed, gas phase, Å, at the energy minimum)

23
C10H7F4NO
F 3.0617 -3.1979 2.6161
C -3.0047 2.3545 -0.5829
C 0.7526 -0.8738 -0.9283
H -1.4284 3.6594 0.0272
N -0.0627 -0.3557 -1.7681
H -2.6501 -0.6937 -1.9796
C -1.6793 2.6984 -0.3964
C 1.6591 -1.2270 1.3310
F 4.5517 -3.0488 1.0676
C -0.6953 1.7878 -0.7655
F -3.9606 3.2292 -0.2244
H 0.3491 2.0372 -0.6388
H 1.6366 -1.1304 2.4060
H -0.0682 -0.1534 0.9833
F 4.1875 -1.3884 2.3910
H 1.5120 -1.5337 -1.3345
O 2.7212 -1.9399 0.8131
C 3.6203 -2.3882 1.7183
C -2.3894 0.2500 -1.5228
C -1.0436 0.5560 -1.3204
H -4.4268 0.9188 -1.2751
C -3.3798 1.1441 -1.1384
C 0.7371 -0.7041 0.5218

Structure: Fc1ccc(/N=C\C=C/OC(F)(F)F)cc1